Calculated conformers of CC[C@@H]1CCN(C(=O)OC)C(=O)C1 (isolated molecules, atoms numbered as in the SMILES, hydrogens last, machine-learned potential, ±0.4 kJ/mol)

conformer: shape | ΔE (kJ/mol)
1: C1-C2-C3-C4 -65°; C5-N6-C7-O8 11°; N6-C7-O9-C10 -179° | 0.0
2: C1-C2-C3-C4 -59°; C5-N6-C7-O8 -10°; N6-C7-O9-C10 -180° | 2.9
3: C1-C2-C3-C4 59°; C5-N6-C7-O8 11°; N6-C7-O9-C10 -179° | 3.7
4: C1-C2-C3-C4 -61°; C5-N6-C7-O8 -2°; N6-C7-O9-C10 -180° | 5.7
5: C1-C2-C3-C4 -172°; C5-N6-C7-O8 -7°; N6-C7-O9-C10 -180° | 6.4